Computed enthalpies of isomers (isolated molecules, 298.15 K, from a machine-learned potential, ±0.4 kcal/mol)

C8H7NO4

isomer: ΔH relative to the lowest isomer listed (kcal/mol)
- Cc1ccc(C(=O)O)c([N+](=O)[O-])c1: 0.0
- Cc1ccc([N+](=O)[O-])c(C(=O)O)c1: 0.0
- COC(=O)c1ccccc1[N+](=O)[O-]: 12.0
- CC(=O)Oc1ccccc1[N+](=O)[O-]: 9.8
- CC(=O)c1cc(O)cc([N+](=O)[O-])c1: 9.8

C8H16N2O2

- NC[C@H]1N[C@H](CCO)C[C@@H]1C=O: 27.2
- CC[C@]1(C(N)=O)OCCC[C@@H]1N: 0.0
- O/N=C/[C@H](O)C[C@@H]1CCCCN1: 51.7
- ON[C@H]1C[C@H]2CCCO[C@@H]2CN1: 51.3
- COC(=O)[C@]1(CCN)CCNC1: 17.7
- CO[C@H]1CC[C@@H](NC(C)=O)NC1: 12.0
- CC(C)[C@]1([N+](=O)[O-])CCCNC1: 69.3
- CO[C@H]1NN(CCO)[C@@H]2CC[C@H]12: 68.4
- CC(C)(C)[C@H]1C[C@H]([N+](=O)[O-])CN1: 71.9
- C[C@H]1CN(/C=N/O)CC[C@@H]1CO: 53.2
- CCO[C@H]1CN[C@H]1C(=O)CNC: 56.1
- C[C@H]1C[C@@H](O)CCCN1/C=N/O: 53.8

C20H31N2P

- C[C@H](c1ccccc1)[C@@H]1C[C@H]2CNC[C@]3(P(C)C)NCC[C@@]23C1: 40.0
- C[C@H](c1ccccc1)[C@H]1C[C@@H]2CNC[C@@]3(P(C)C)NCC[C@@]23C1: 1.1
- C[C@H](c1ccccc1)[C@H]1C[C@@H]2CNC[C@]3(P(C)C)NCC[C@]23C1: 3.6
- C[C@H](c1ccccc1)[C@@H]1C[C@H]2CNC[C@]3(P(C)C)NCC[C@]23C1: 0.0

C5H10FNO

- CC(C)C[C@H](F)N=O: 51.2
- CCN(C=O)CCF: 0.0
- CC[C@H](CCF)N=O: 52.1
- CCOC(=N)CCF: 7.3

C13H18F2N3O3PS

- COC[P@](C)C(F)(F)n1nccc1C#C[C@H]1[C@H](C)[C@@H]1S(N)(=O)=O: 3.4
- COC[P@](C)C(F)(F)n1nccc1C#C[C@H]1[C@H](C)[C@H]1S(N)(=O)=O: 0.2
- COC[P@](C)C(F)(F)n1nccc1C#C[C@H]1[C@@H](C)[C@@H]1S(N)(=O)=O: 0.0
- COC[P@](C)C(F)(F)n1nccc1C#C[C@H]1[C@@H](C)[C@H]1S(N)(=O)=O: 3.2

C7H18OSi2

- C=C(C)CO[SiH2][Si](C)(C)C: 13.6
- CC(=O)C[SiH2]C[Si](C)(C)C: 0.0